One bond to hydrogen stretched or pressed: calculated positions (Å) and forces (meV/Å, ±9); atoms in the order of the SMILES, hydrogens last

molecule	bond	relaxed length (Å)	length (Å)	force on H, away from its neighbour (meV/Å)	energy above the relaxed shape (meV)
C[N+](C)([O-])CCc1ccncc1	C1–H14	1.090	1.309	-3924	525

# C[N+](C)([O-])CCc1ccncc1

atom	x (Å)	y (Å)	z (Å)	Fx (meV/Å)	Fy (meV/Å)	Fz (meV/Å)
C1	0.420	-1.707	2.391	-202	-2750	-1773
N2	-0.616	-0.745	1.937	-104	-193	-203
C3	-1.958	-1.328	2.180	-37	-16	-36
O4	-0.500	0.419	2.640	111	-70	67
C5	-0.482	-0.474	0.466	-4	-27	-24
C6	0.827	0.221	0.135	-12	-21	3
C7	0.748	0.848	-1.227	15	-11	-13
C8	0.036	2.029	-1.429	0	-3	4
C9	-0.040	2.565	-2.707	-23	23	13
N10	0.533	2.015	-3.782	-1	15	-12
C11	1.215	0.887	-3.582	13	-44	37
C12	1.348	0.272	-2.341	-12	39	-27
H13	0.235	-1.890	3.444	-38	-176	-58
H14	0.355	-2.817	1.701	221	3317	2085
H15	1.383	-1.227	2.276	25	-140	-128
H16	-2.685	-0.586	1.868	14	-3	9
H17	-2.081	-2.259	1.625	13	28	19
H18	-2.041	-1.492	3.248	-2	-7	13
H19	-1.317	0.184	0.235	-5	7	2
H20	-0.599	-1.414	-0.080	3	35	25
H21	0.978	0.977	0.905	10	12	3
H22	1.659	-0.483	0.162	0	-2	2
H23	-0.445	2.528	-0.598	1	3	-4
H24	-0.586	3.484	-2.879	6	-3	-2
H25	1.680	0.451	-4.457	1	-2	-6
H26	1.920	-0.642	-2.250	7	-13	4